A distorted molecule: calculated positions (Å) and forces (eV/Å, ±0.009); atoms in the order of the SMILES, hydrogens last

CCCCC[N+](=O)[O-]:

Energy above the relaxed shape: 5.416 eV

{"atoms": ["C", "C", "C", "C", "C", "N", "O", "O", "H", "H", "H", "H", "H", "H", "H", "H", "H", "H", "H"],
 "positions": [[-1.128, -0.464, 2.604], [-1.151, 0.33, 1.369], [0.164, -0.009, 0.384], [-0.155, 0.755, -0.982], [1.099, 0.65, -1.757], [1.443, -0.821, -2.165], [0.544, -1.353, -2.809], [2.614, -0.962, -1.829], [-0.058, 0.079, 3.032], [-1.658, -0.416, 3.391], [-0.582, -1.599, 2.313], [-1.794, -0.397, 0.727], [-1.415, 1.171, 1.4], [0.416, -1.052, 0.201], [1.065, 0.534, 0.952], [-0.913, 0.235, -1.559], [-0.371, 1.748, -0.851], [0.807, 1.163, -2.752], [1.97, 1.202, -1.579]],
 "forces": [[11.463, -1.484, -3.711], [2.886, -16.747, -4.697], [-0.791, 4.558, 2.218], [2.113, -3.89, 1.978], [-2.274, 0.6, -4.852], [-0.908, 6.047, 1.06], [1.936, -1.728, 0.488], [-0.051, -3.375, -1.156], [-2.233, -1.639, -0.089], [-4.744, 0.122, 4.911], [-2.243, 3.065, 1.205], [-0.366, 2.196, 0.458], [-3.565, 12.248, 0.189], [-0.459, -0.012, 0.404], [-1.454, -1.277, -1.51], [-0.309, 0.091, 0.219], [-0.775, 2.308, 0.534], [0.484, -1.165, 0.79], [1.287, 0.081, 1.562]]}